Geometry and vibrations, computed (gas phase, Å, at the energy minimum)

C=CS[C@@H](C=C)C(=O)O, C6H8O2S:

Harmonic vibrations (cm^-1): 48, 65, 90, 100, 156, 181, 226, 278, 361, 412, 471, 589, 599, 624, 677, 710, 733, 832, 918, 921, 945, 994, 998, 1012, 1054, 1138, 1181, 1232, 1279, 1303, 1323, 1405, 1421, 1465, 1637, 1691, 1803, 3106, 3148, 3151, 3177, 3187, 3244, 3247, 3766
Zero-point energy: 340.3 kJ/mol
Entropy at 298.15 K (vibrations below 60 cm^-1 counted as 60): 422.5 J/(mol K)
Rotational constants (GHz): 1.610, 1.111, 0.870

17
C=CS[C@@H](C=C)C(=O)O
C -2.0230 2.3206 -0.4405
C -1.4777 1.1073 -0.5309
S 0.0241 0.8359 -1.3972
C 0.7849 -0.4803 -0.3736
C 0.9480 -0.0771 1.0538
C 2.1377 0.0993 1.6237
C -0.0620 -1.7199 -0.5238
O -1.0292 -1.9772 0.1460
O 0.3733 -2.5079 -1.5212
H -2.9951 2.4461 0.0133
H -1.5239 3.1984 -0.8262
H -1.9706 0.2258 -0.1403
H 1.7504 -0.6476 -0.8474
H 0.0349 0.0692 1.6156
H 2.2212 0.4009 2.6570
H 3.0561 -0.0494 1.0711
H -0.2492 -3.2441 -1.5793

C=CS[C@@H](C=C)C(C)C, C8H14S:

Harmonic vibrations (cm^-1): 51, 55, 86, 110, 137, 196, 227, 242, 277, 294, 323, 388, 416, 447, 470, 608, 650, 744, 790, 866, 910, 930, 934, 940, 978, 990, 993, 1020, 1051, 1111, 1141, 1183, 1201, 1234, 1283, 1297, 1319, 1353, 1377, 1407, 1420, 1426, 1460, 1492, 1496, 1510, 1516, 1633, 1684, 3016, 3031, 3034, 3045, 3102, 3107, 3126, 3132, 3140, 3149, 3150, 3166, 3236, 3245
Zero-point energy: 522.4 kJ/mol
Entropy at 298.15 K (vibrations below 60 cm^-1 counted as 60): 443.6 J/(mol K)
Rotational constants (GHz): 1.928, 0.940, 0.683

23
C=CS[C@@H](C=C)C(C)C
C -0.0759 3.1903 2.2425
C -0.0327 1.9000 1.9038
S -1.0755 1.2143 0.6785
C 0.0024 -0.1054 0.0027
C 0.2979 -1.0947 1.0799
C 1.4992 -1.2686 1.6302
C -0.7154 -0.7415 -1.1975
C -0.9886 0.2708 -2.3042
C 0.1143 -1.8973 -1.7480
H -0.7119 3.8937 1.7242
H 0.5222 3.5564 3.0641
H 0.6098 1.2007 2.4251
H 0.9275 0.3641 -0.3415
H -0.5501 -1.6762 1.4274
H 2.3534 -0.6898 1.3026
H 1.6591 -1.9926 2.4159
H -1.6700 -1.1373 -0.8349
H -1.6351 1.0807 -1.9748
H -1.4628 -0.2215 -3.1529
H -0.0513 0.7094 -2.6526
H 0.2884 -2.6694 -1.0015
H -0.3914 -2.3504 -2.6002
H 1.0866 -1.5357 -2.0889

C=CS[C@@H](C=C)C(F)F, C6H8F2S:

Harmonic vibrations (cm^-1): 53, 67, 79, 100, 134, 220, 228, 277, 329, 378, 434, 539, 609, 621, 735, 764, 829, 897, 918, 946, 992, 1008, 1018, 1052, 1109, 1159, 1182, 1223, 1297, 1312, 1330, 1399, 1411, 1422, 1466, 1638, 1688, 3076, 3107, 3146, 3151, 3165, 3183, 3242, 3249
Zero-point energy: 336.0 kJ/mol
Entropy at 298.15 K (vibrations below 60 cm^-1 counted as 60): 424.9 J/(mol K)
Rotational constants (GHz): 2.122, 0.871, 0.703

17
C=CS[C@@H](C=C)C(F)F
C 0.3040 2.6392 -1.8728
C 0.1535 1.7493 -0.8915
S -1.1274 0.5550 -0.8846
C -0.2365 -0.7961 -0.0329
C -0.0348 -0.4928 1.4140
C 1.1671 -0.2842 1.9485
C -1.0382 -2.0614 -0.2635
F -0.3824 -3.1168 0.2793
F -2.2455 -1.9800 0.3516
H 1.0525 3.4135 -1.7918
H -0.3166 2.6223 -2.7573
H 0.7758 1.7698 -0.0046
H 0.7208 -0.9343 -0.5367
H -0.9320 -0.4160 2.0147
H 1.2807 -0.0439 2.9951
H 2.0672 -0.3571 1.3517
H -1.2082 -2.2667 -1.3192

C=CS[C@@H](C=C)C1CCC1, C9H14S:

Harmonic vibrations (cm^-1): 44, 72, 80, 91, 104, 132, 191, 268, 276, 317, 394, 436, 439, 604, 613, 673, 740, 772, 791, 830, 904, 910, 936, 938, 951, 964, 992, 994, 1018, 1049, 1059, 1097, 1152, 1170, 1207, 1213, 1253, 1258, 1263, 1273, 1290, 1297, 1298, 1319, 1388, 1421, 1460, 1482, 1490, 1516, 1635, 1684, 3040, 3051, 3056, 3063, 3070, 3118, 3125, 3136, 3140, 3149, 3154, 3163, 3235, 3245
Zero-point energy: 541.3 kJ/mol
Entropy at 298.15 K (vibrations below 60 cm^-1 counted as 60): 448.2 J/(mol K)
Rotational constants (GHz): 1.812, 0.705, 0.545

24
C=CS[C@@H](C=C)C1CCC1
C -2.7918 2.6790 -1.5285
C -2.1839 1.5157 -1.2893
S -0.4457 1.3216 -1.3259
C -0.2455 -0.0897 -0.1825
C -0.8919 -1.3177 -0.7292
C -1.9153 -1.9431 -0.1477
C 1.2446 -0.2831 0.0237
C 2.0404 0.8051 0.7784
C 2.8289 -0.3247 1.4776
C 1.6867 -1.2954 1.1049
H -2.2336 3.5881 -1.7026
H -3.8700 2.7308 -1.5656
H -2.7508 0.6089 -1.1141
H -0.7057 0.1847 0.7697
H -0.4777 -1.6952 -1.6582
H -2.3450 -1.5749 0.7752
H -2.3428 -2.8389 -0.5746
H 1.7214 -0.5144 -0.9320
H 1.3922 1.3333 1.4783
H 2.5940 1.5329 0.1910
H 3.0628 -0.2018 2.5320
H 3.7428 -0.5628 0.9361
H 1.9454 -2.3017 0.7849
H 0.9406 -1.3568 1.8982

C=CSC(C=C)C=C, C7H10S:

Harmonic vibrations (cm^-1): 56, 76, 90, 106, 169, 257, 280, 300, 360, 441, 530, 593, 617, 690, 728, 803, 912, 918, 939, 944, 990, 991, 1020, 1025, 1048, 1068, 1196, 1224, 1297, 1299, 1322, 1326, 1421, 1449, 1463, 1635, 1682, 1690, 3051, 3144, 3150, 3151, 3158, 3165, 3165, 3239, 3244, 3246
Zero-point energy: 386.8 kJ/mol
Entropy at 298.15 K (vibrations below 60 cm^-1 counted as 60): 408.3 J/(mol K)
Rotational constants (GHz): 2.188, 1.209, 1.021

18
C=CSC(C=C)C=C
C -0.6817 -3.1172 0.3949
C -0.3337 -1.9855 -0.2200
S 1.2962 -1.3481 -0.1796
C 0.9472 0.4531 -0.2258
C 0.2105 0.8019 -1.4862
C -0.9318 1.4857 -1.5387
C 0.2759 0.8907 1.0352
C 0.7843 1.7950 1.8694
H -1.6752 -3.5214 0.2673
H 0.0137 -3.6633 1.0163
H -1.0387 -1.4380 -0.8344
H 1.9510 0.8822 -0.2722
H 0.6689 0.4412 -2.3997
H -1.4100 1.8615 -0.6450
H -1.4049 1.6977 -2.4864
H -0.6726 0.4161 1.2606
H 1.7317 2.2771 1.6666
H 0.2693 2.0712 2.7778

C=CS[C@@H](C=C)C=O, C6H8OS:

Harmonic vibrations (cm^-1): 53, 83, 91, 117, 171, 225, 276, 301, 366, 434, 589, 618, 698, 745, 762, 901, 923, 944, 960, 991, 1011, 1040, 1061, 1176, 1209, 1298, 1310, 1326, 1409, 1422, 1467, 1638, 1690, 1767, 2956, 3074, 3146, 3151, 3168, 3188, 3242, 3249
Zero-point energy: 324.5 kJ/mol
Entropy at 298.15 K (vibrations below 60 cm^-1 counted as 60): 404.3 J/(mol K)
Rotational constants (GHz): 2.114, 1.294, 1.071

16
C=CS[C@@H](C=C)C=O
C 2.5237 -1.5250 0.4234
C 1.6967 -0.4850 0.5313
S 1.2742 0.5064 -0.8538
C -0.4607 0.9337 -0.4427
C -1.3523 -0.2519 -0.3151
C -2.3488 -0.4997 -1.1625
C -0.3556 1.7799 0.8041
O -0.6344 1.3846 1.9097
H 2.9066 -1.8501 -0.5336
H 2.8399 -2.0600 1.3067
H 1.3061 -0.1671 1.4907
H -0.7627 1.5697 -1.2767
H -1.1572 -0.9149 0.5172
H -2.9803 -1.3676 -1.0458
H -2.5580 0.1600 -1.9947
H 0.0627 2.7871 0.6415